## Computed reaction thermochemistry (isolated molecules, 298.15 K, ±0.03 eV)

reaction: type, reaction enthalpy (eV), ΔG (eV), log10 K
- CC(=O)Oc1cc(C=O)c(C=O)o1 + CO (methanol) ⇌ COC(O)c1cc(OC(C)=O)oc1C=O: addition of methanol to the carbonyl group, -0.532, 0.054, -0.9
- CC(=O)Oc1cc(CO)co1 + ClCl (chlorine) ⇌ CC(=O)Oc1cc(CO)c(Cl)o1 + Cl (hydrogen chloride): chlorination of the aromatic ring, -1.139, -1.115, 18.9
- CC(=O)Oc1cc(F)c(C(=O)O)o1 + C (methane) ⇌ CC (ethane) + O=COc1cc(F)c(C(=O)O)o1: exchange of groups with methane, 0.481, 0.469, -7.9
- CC(=O)Oc1cc(F)oc1C + O (water) ⇌ CC(=O)O (acetic acid) + Cc1oc(F)cc1O: hydrolysis of the C(=O)-O bond, -0.015, -0.108, 1.8
- CC(=O)Oc1cc(N)c(O)o1 + C (methane) ⇌ CC (ethane) + Nc1cc(OC=O)oc1O: exchange of groups with methane, 0.405, 0.412, -7.0
- CC(=O)Oc1cc(S)oc1Cl + O (water) ⇌ CC(=O)O (acetic acid) + Oc1cc(S)oc1Cl: hydrolysis of the C(=O)-O bond, -0.089, -0.145, 2.5